**Geometry (computed, isolated molecules, Å, at the energy minimum)**

48
C16H27NO4
H 3.356 3.132 -0.624
H 1.252 -1.112 -0.806
C 2.113 0.447 0.415
H -3.540 2.005 -0.836
H -3.417 -1.675 0.084
H 5.436 0.970 -0.111
H 3.547 2.515 -3.018
C 4.237 2.562 -0.928
O -3.147 0.041 1.174
N -1.284 -1.944 1.474
C 1.086 -0.640 0.162
C -0.322 -0.087 0.226
C -4.539 0.198 1.341
H -0.431 0.501 1.142
H 1.994 1.034 -1.955
C -0.783 -3.802 2.949
H -1.017 2.686 -1.210
H 1.233 -1.412 0.920
H -4.146 -0.197 -1.547
H 4.914 1.467 -2.649
C 3.974 1.863 -2.258
H 0.228 -4.012 3.290
H -1.536 2.005 0.334
H 3.752 -0.661 -0.329
O -0.156 -3.723 0.644
C -3.094 -0.064 -1.288
C 3.034 0.710 -1.885
H -4.691 0.764 2.256
H -1.131 -1.913 -0.573
C -2.814 -0.758 0.044
C -2.767 1.427 -1.347
H -4.988 0.744 0.508
O -0.452 0.770 -0.898
H -1.288 -3.177 3.682
H -5.033 -0.774 1.430
C 4.438 1.390 0.030
O 1.904 1.330 1.219
H -1.307 -4.751 2.861
H -2.523 -0.593 -2.052
C -1.367 -1.210 0.227
H -1.744 -1.536 2.269
C 3.384 0.365 -0.401
H 3.146 -0.152 -2.540
C -0.707 -3.169 1.581
H 4.323 1.667 1.076
H -2.791 1.730 -2.395
H 5.087 3.242 -0.958
C -1.420 1.794 -0.730
SMILES: CO[C@H]1CCCO[C@H](CC(=O)C2CCCC2)[C@H]1NC(C)=O

48
C16H27NO4
H 1.175 -2.575 -1.565
O 0.150 -1.427 -2.929
O -1.974 1.496 -0.795
C -1.265 1.314 0.173
H 1.527 0.294 -3.789
C 1.272 -1.765 1.436
C 0.799 -0.668 -0.712
H 2.656 -1.989 -3.332
H 0.373 1.037 -1.947
H 3.243 0.155 -4.076
H 1.845 -1.681 3.478
H -3.296 -0.815 1.367
C 2.485 0.151 -3.291
H -0.209 -0.935 -0.393
H -1.087 -0.088 1.722
H 0.320 2.709 -0.156
H -3.512 2.874 2.148
C -1.760 0.738 1.480
C -3.145 2.165 2.893
C -3.858 0.828 2.716
C 2.794 1.323 -2.366
H 2.533 -3.027 2.582
C 2.292 -1.967 2.529
O 2.248 1.204 -1.057
H 2.554 -0.510 0.434
H -1.669 -2.091 -3.493
C 0.878 0.830 -1.002
H 3.869 1.400 -2.201
C -1.107 -1.973 -2.571
H -1.666 -1.313 -1.905
H -0.988 -2.948 -2.092
N 1.667 -0.982 0.402
H -3.281 2.609 3.877
H -1.088 2.682 2.320
C 2.472 -1.209 -2.594
C 1.141 -1.539 -1.927
H 3.273 -1.273 -1.853
C -3.223 0.268 1.442
H 2.454 2.258 -2.821
C -1.685 1.814 2.604
H 3.206 -1.399 2.371
H 0.716 1.471 1.045
H -3.636 0.181 3.568
O 0.166 -2.282 1.486
H -4.941 0.922 2.642
H -3.705 0.697 0.563
H -1.225 1.381 3.492
C 0.215 1.653 0.095
SMILES: CO[C@H]1CCCO[C@H](CC(=O)C2CCCC2)[C@@H]1NC(C)=O